Proton affinities (computed, isolated molecules, 298.15 K, machine-learned potential, ±0.6 kcal/mol):

**CC(=O)Nc1[nH]ccc1[Si](C)(C)CNO**

{"ion_formed": "CC(=O)Nc1[nH]ccc1[Si](C)(C)C[NH2+]O", "atom": "N", "proton_affinity_kcal_per_mol": 235.3}
{"ion_formed": "CC(=[OH+])Nc1[nH]ccc1[Si](C)(C)CNO", "atom": "O", "proton_affinity_kcal_per_mol": 220.6}

**CC(=O)Nc1c(B(O)O)ccc2ncncc12**

{"ion_formed": "CC(=O)Nc1c(B(O)O)ccc2nc[nH+]cc12", "atom": "N", "proton_affinity_kcal_per_mol": 230.5}
{"ion_formed": "CC(=O)Nc1c(B(O)O)ccc2[nH+]cncc12", "atom": "N", "proton_affinity_kcal_per_mol": 229.0}
{"ion_formed": "CC(=[OH+])Nc1c(B(O)O)ccc2ncncc12", "atom": "O", "proton_affinity_kcal_per_mol": 214.0}

**CC(=O)Nc1c(Br)cnc(N(C)C)c1C(C)(C)C**

{"ion_formed": "CC(=O)Nc1c(Br)cnc([NH+](C)C)c1C(C)(C)C", "atom": "N", "proton_affinity_kcal_per_mol": 231.9}
{"ion_formed": "CC(=O)Nc1c(Br)c[nH+]c(N(C)C)c1C(C)(C)C", "atom": "N", "proton_affinity_kcal_per_mol": 229.8}
{"ion_formed": "CC(=[OH+])Nc1c(Br)cnc(N(C)C)c1C(C)(C)C", "atom": "O", "proton_affinity_kcal_per_mol": 213.8}

**CC(=O)Nc1c(CN)ccnc1OC(F)(F)F**

{"ion_formed": "CC(=O)Nc1c(C[NH3+])ccnc1OC(F)(F)F", "atom": "N", "proton_affinity_kcal_per_mol": 229.3}
{"ion_formed": "CC(=[OH+])Nc1c(CN)ccnc1OC(F)(F)F", "atom": "O", "proton_affinity_kcal_per_mol": 219.7}

**CC(=O)Nc1c(COc2ncc[nH]2)[nH]c(Br)c1C(C)(C)C**

{"ion_formed": "CC(=O)Nc1c(COc2[nH]cc[nH+]2)[nH]c(Br)c1C(C)(C)C", "atom": "N", "proton_affinity_kcal_per_mol": 242.6}
{"ion_formed": "CC(=[OH+])Nc1c(COc2ncc[nH]2)[nH]c(Br)c1C(C)(C)C", "atom": "O", "proton_affinity_kcal_per_mol": 222.6}